Calculated enthalpies of homolysis of CNc1ccccc1C (isolated molecules, 298.15 K, ±0.5 kcal/mol)

bond: radicals formed, enthalpy of homolysis (kcal/mol)
C-N: [CH3] + Cc1ccccc1[NH], 71.1
C-N: C[NH] + Cc1[c]cccc1, 100.7
C-C: CNc1[c]cccc1 + [CH3], 103.6
C-H: [CH2]Nc1ccccc1C + [H], 91.6
N-H: C[N]c1ccccc1C + [H], 87.8
C-H: CNc1[c]cccc1C + [H], 112.4
C-H: CNc1c[c]ccc1C + [H], 112.5
C-H: CNc1cc[c]cc1C + [H], 113.5
C-H: CNc1ccc[c]c1C + [H], 112.2
C-H: [CH2]c1ccccc1NC + [H], 89.2